Computed positions (Å), relaxed molecules. Atoms in the order of the SMILES, hydrogens last

C1: at (1.684, -4.002, -1.736)
C2: at (1.116, -2.794, -1.047)
C3: at (1.949, -1.854, -0.440)
C4: at (1.426, -0.720, 0.168)
C5: at (0.050, -0.494, 0.184)
C6: at (-0.506, 0.772, 0.808)
N7: at (0.184, 1.007, 2.068)
O8: at (-1.904, 0.589, 0.973)
C9: at (-0.237, 1.958, -0.134)
C10: at (-0.648, 3.318, 0.411)
N11: at (-2.093, 3.367, 0.680)
C12: at (-0.789, -1.430, -0.416)
C13: at (-0.258, -2.565, -1.019)
H14: at (1.845, -3.803, -2.797)
H15: at (2.643, -4.287, -1.305)
H16: at (1.009, -4.853, -1.660)
H17: at (3.020, -2.015, -0.438)
H18: at (2.085, -0.008, 0.646)
H19: at (-0.274, 1.764, 2.561)
H20: at (0.075, 0.184, 2.648)
H21: at (-2.273, 1.478, 1.102)
H22: at (0.829, 1.981, -0.356)
H23: at (-0.763, 1.759, -1.071)
H24: at (-0.325, 4.092, -0.293)
H25: at (-0.126, 3.513, 1.348)
H26: at (-2.336, 4.216, 1.172)
H27: at (-2.605, 3.382, -0.194)
H28: at (-1.855, -1.268, -0.395)
H29: at (-0.925, -3.286, -1.473)

SMILES: Cc1ccc([C@](N)(O)CCN)cc1

C1: at (2.281, -0.973, 1.433)
O2: at (1.307, -0.809, 2.443)
C3: at (0.116, -1.527, 2.168)
C4: at (-0.614, -0.990, 0.979)
C5: at (-0.796, -1.736, -0.112)
O6: at (-1.401, -1.385, -1.276)
C7: at (-1.797, -0.045, -1.381)
C8: at (-0.613, 0.896, -1.508)
O9: at (0.520, 0.570, -1.729)
O10: at (-1.030, 2.162, -1.370)
C11: at (-0.001, 3.145, -1.544)
H12: at (3.168, -0.442, 1.764)
H13: at (1.948, -0.568, 0.475)
H14: at (2.526, -2.032, 1.298)
H15: at (0.344, -2.589, 2.016)
H16: at (-0.486, -1.433, 3.070)
H17: at (-0.928, 0.044, 1.030)
H18: at (-0.459, -2.762, -0.162)
H19: at (-2.385, 0.033, -2.294)
H20: at (-2.423, 0.265, -0.543)
H21: at (-0.493, 4.103, -1.432)
H22: at (0.772, 3.018, -0.792)
H23: at (0.443, 3.052, -2.532)

SMILES: COC/C=C/OCC(=O)OC